Relaxed molecules: computed positions (Å); atoms in the order of the SMILES, hydrogens last

atom x y z
C1 0.036 -2.976 1.133
C2 0.527 -1.566 0.928
O3 1.709 -1.296 0.929
C4 -0.531 -0.506 0.692
C5 -0.890 -0.485 -0.806
C6 0.272 0.284 -1.434
C7 0.649 1.355 -0.389
C8 0.169 2.716 -0.813
F9 0.432 3.640 0.150
F10 -1.187 2.715 -0.989
C11 0.002 0.906 0.940
H12 -0.443 -3.042 2.111
H13 -0.717 -3.238 0.390
H14 0.867 -3.671 1.090
H15 -1.403 -0.740 1.303
H16 -1.026 -1.477 -1.236
H17 -1.820 0.068 -0.933
H18 1.120 -0.380 -1.589
H19 0.006 0.715 -2.399
H20 1.730 1.421 -0.286
H21 0.615 3.066 -1.743
H22 -0.830 1.563 1.191
H23 0.715 0.932 1.760

Bonds of each atom but hydrogen, with their lengths:
C1: C2 1.507, H12 1.091, H13 1.090, H14 1.084
C2: C1 1.507, O3 1.212, C4 1.516
O3: C2 1.212
C4: C2 1.516, C5 1.541, C11 1.529, H15 1.090
C5: C4 1.541, C6 1.528, H16 1.090, H17 1.089
C6: C5 1.528, C7 1.543, H18 1.088, H19 1.090
C7: C6 1.543, C8 1.504, C11 1.545, H20 1.088
C8: C7 1.504, F9 1.360, F10 1.367, H21 1.089
F9: C8 1.360
F10: C8 1.367
C11: C4 1.529, C7 1.545, H22 1.089, H23 1.087

Double bond: C2=O3

C7 [C@@H]: H20, C8, C11 clockwise seen from C6

SMILES: CC(=O)[C@@H]1CC[C@@H](C(F)F)C1


atom x y z
F1 0.221 1.916 0.727
C2 -0.873 1.081 0.896
C3 -0.666 -0.210 0.159
C4 0.748 -0.812 0.196
C5 0.783 -0.463 -1.296
O6 -0.590 -0.007 -1.265
H7 -1.749 1.597 0.506
H8 -0.992 0.898 1.966
H9 -1.479 -0.892 0.420
H10 0.773 -1.875 0.415
H11 1.460 -0.281 0.819
H12 1.459 0.347 -1.564
H13 0.907 -1.299 -1.983

Bonds of each atom but hydrogen, with their lengths:
F1: C2 1.387
C2: F1 1.387, C3 1.501, H7 1.089, H8 1.092
C3: C2 1.501, C4 1.537, O6 1.440, H9 1.093
C4: C3 1.537, C5 1.533, H10 1.086, H11 1.085
C5: C4 1.533, O6 1.447, H12 1.089, H13 1.089
O6: C3 1.440, C5 1.447

SMILES: FC[C@@H]1CCO1


atom x y z
N1 -0.795 -2.102 0.130
C2 0.494 -2.207 0.567
O3 0.788 -2.782 1.597
C4 1.522 -1.554 -0.321
Si5 1.762 0.257 0.112
C6 0.133 1.126 -0.072
C7 -0.574 1.968 0.733
C8 -1.798 2.274 0.060
C9 -1.756 1.593 -1.110
O10 -0.601 0.887 -1.218
H11 -1.028 -1.425 -0.575
H12 -1.511 -2.362 0.786
H13 2.467 -2.077 -0.187
H14 1.233 -1.614 -1.371
H15 2.184 0.439 1.511
H16 2.769 0.832 -0.801
H17 -0.256 2.325 1.697
H18 -2.596 2.909 0.399
H19 -2.436 1.512 -1.938

Bonds of each atom but hydrogen, with their lengths:
N1: C2 1.365, H11 1.005, H12 1.005
C2: N1 1.365, O3 1.216, C4 1.507
O3: C2 1.216
C4: C2 1.507, Si5 1.877, H13 1.088, H14 1.091
Si5: C4 1.877, C6 1.855, H15 1.473, H16 1.476
C6: Si5 1.855, C7 1.363, O10 1.382
C7: C6 1.363, C8 1.430, H17 1.076
C8: C7 1.430, C9 1.354, H18 1.075
C9: C8 1.354, O10 1.358, H19 1.074
O10: C6 1.382, C9 1.358

Double bond: C2=O3
Aromatic bonds: C6:C7, C6:O10, C7:C8, C8:C9, C9:O10

SMILES: NC(=O)C[SiH2]c1ccco1